Deprotonation enthalpies (calculated, isolated molecules, 298.15 K, machine-learned potential, ±2 kJ/mol)

C#Cc1cc(CN)nc(C(C)=O)c1:

ion formed,atom,deprotonation enthalpy (kJ/mol)
C#Cc1cc(CN)nc(C([CH2-])=O)c1,C,1496
[C-]#Cc1cc(CN)nc(C(C)=O)c1,C,1504
C#Cc1cc(C[NH-])nc(C(C)=O)c1,N,1589

C#Cc1cc(Cl)cc(C(N)=O)n1:

ion formed,atom,deprotonation enthalpy (kJ/mol)
C#Cc1cc(Cl)cc(C([NH-])=O)n1,N,1488
[C-]#Cc1cc(Cl)cc(C(N)=O)n1,C,1498

C#Cc1cc(S)cc(F)n1:

ion formed,atom,deprotonation enthalpy (kJ/mol)
C#Cc1cc([S-])cc(F)n1,S,1354
[C-]#Cc1cc(S)cc(F)n1,C,1514

C#Cc1cc(SC)cc(C)n1:

ion formed,atom,deprotonation enthalpy (kJ/mol)
[C-]#Cc1cc(SC)cc(C)n1,C,1537